Effects of one substituent, computed (gas phase, 298.15 K, ±2 kJ/mol)

Bond dissociation enthalpy

| substituent | molecule | product | bond dissociation enthalpy (kJ/mol) |
| --- | --- | --- | --- |
| dimethylamino | CN(C)C(NC(=O)c1ccccc1)[N+](=O)[O-] | CN(C)C(NC(=O)c1[c]cccc1)[N+](=O)[O-] + [H] | 464 |
| isopropyl | CC(C)C(NC(=O)c1ccccc1)[N+](=O)[O-] | CC(C)C(NC(=O)c1[c]cccc1)[N+](=O)[O-] + [H] | 464 |
| tert-butyl | CC(C)(C)C(NC(=O)c1ccccc1)[N+](=O)[O-] | CC(C)(C)C(NC(=O)c1[c]cccc1)[N+](=O)[O-] + [H] | 464 |
| H | O=C(NC[N+](=O)[O-])c1ccccc1 | O=C(NC[N+](=O)[O-])c1[c]cccc1 + [H] | 464 |
| vinyl | C=CC(NC(=O)c1ccccc1)[N+](=O)[O-] | C=CC(NC(=O)c1[c]cccc1)[N+](=O)[O-] + [H] | 465 |
| methyl | CC(NC(=O)c1ccccc1)[N+](=O)[O-] | CC(NC(=O)c1[c]cccc1)[N+](=O)[O-] + [H] | 465 |
| ethyl | CCC(NC(=O)c1ccccc1)[N+](=O)[O-] | CCC(NC(=O)c1[c]cccc1)[N+](=O)[O-] + [H] | 465 |
| hydroxy | O=C(NC(O)[N+](=O)[O-])c1ccccc1 | O=C(NC(O)[N+](=O)[O-])c1[c]cccc1 + [H] | 465 |
| cyclopropyl | O=C(NC(C1CC1)[N+](=O)[O-])c1ccccc1 | O=C(NC(C1CC1)[N+](=O)[O-])c1[c]cccc1 + [H] | 465 |
| fluoro | O=C(NC(F)[N+](=O)[O-])c1ccccc1 | O=C(NC(F)[N+](=O)[O-])c1[c]cccc1 + [H] | 465 |
| amino | NC(NC(=O)c1ccccc1)[N+](=O)[O-] | NC(NC(=O)c1[c]cccc1)[N+](=O)[O-] + [H] | 465 |
| chloro | O=C(NC(Cl)[N+](=O)[O-])c1ccccc1 | O=C(NC(Cl)[N+](=O)[O-])c1[c]cccc1 + [H] | 465 |
| acetamido | CC(=O)NC(NC(=O)c1ccccc1)[N+](=O)[O-] | CC(=O)NC(NC(=O)c1[c]cccc1)[N+](=O)[O-] + [H] | 465 |
| formyl | O=CC(NC(=O)c1ccccc1)[N+](=O)[O-] | O=CC(NC(=O)c1[c]cccc1)[N+](=O)[O-] + [H] | 465 |
| bromo | O=C(NC(Br)[N+](=O)[O-])c1ccccc1 | O=C(NC(Br)[N+](=O)[O-])c1[c]cccc1 + [H] | 465 |
| mercapto | O=C(NC(S)[N+](=O)[O-])c1ccccc1 | O=C(NC(S)[N+](=O)[O-])c1[c]cccc1 + [H] | 466 |
| acetoxy | CC(=O)OC(NC(=O)c1ccccc1)[N+](=O)[O-] | CC(=O)OC(NC(=O)c1[c]cccc1)[N+](=O)[O-] + [H] | 466 |
| ethynyl | C#CC(NC(=O)c1ccccc1)[N+](=O)[O-] | C#CC(NC(=O)c1[c]cccc1)[N+](=O)[O-] + [H] | 466 |
| cyano | N#CC(NC(=O)c1ccccc1)[N+](=O)[O-] | N#CC(NC(=O)c1[c]cccc1)[N+](=O)[O-] + [H] | 466 |
| nitro | O=C(NC([N+](=O)[O-])[N+](=O)[O-])c1ccccc1 | O=C(NC([N+](=O)[O-])[N+](=O)[O-])c1[c]cccc1 + [H] | 466 |
| trifluoromethyl | O=C(NC([N+](=O)[O-])C(F)(F)F)c1ccccc1 | O=C(NC([N+](=O)[O-])C(F)(F)F)c1[c]cccc1 + [H] | 466 |
| aminomethyl | NCC(NC(=O)c1ccccc1)[N+](=O)[O-] | NCC(NC(=O)c1[c]cccc1)[N+](=O)[O-] + [H] | 466 |
| hydroxymethyl | O=C(NC(CO)[N+](=O)[O-])c1ccccc1 | O=C(NC(CO)[N+](=O)[O-])c1[c]cccc1 + [H] | 466 |
| carbamoyl | NC(=O)C(NC(=O)c1ccccc1)[N+](=O)[O-] | NC(=O)C(NC(=O)c1[c]cccc1)[N+](=O)[O-] + [H] | 466 |
| methoxycarbonyl | COC(=O)C(NC(=O)c1ccccc1)[N+](=O)[O-] | COC(=O)C(NC(=O)c1[c]cccc1)[N+](=O)[O-] + [H] | 466 |
| acetyl | CC(=O)C(NC(=O)c1ccccc1)[N+](=O)[O-] | CC(=O)C(NC(=O)c1[c]cccc1)[N+](=O)[O-] + [H] | 466 |
| methoxy | COC(NC(=O)c1ccccc1)[N+](=O)[O-] | COC(NC(=O)c1[c]cccc1)[N+](=O)[O-] + [H] | 467 |
| methylsulfonyl | CS(=O)(=O)C(NC(=O)c1ccccc1)[N+](=O)[O-] | CS(=O)(=O)C(NC(=O)c1[c]cccc1)[N+](=O)[O-] + [H] | 467 |
| methylthio | CSC(NC(=O)c1ccccc1)[N+](=O)[O-] | CSC(NC(=O)c1[c]cccc1)[N+](=O)[O-] + [H] | 468 |
| carboxy | O=C(NC(C(=O)O)[N+](=O)[O-])c1ccccc1 | O=C(NC(C(=O)O)[N+](=O)[O-])c1[c]cccc1 + [H] | 468 |

Proton affinity

| substituent | molecule | product | proton affinity (kJ/mol) |
| --- | --- | --- | --- |
| fluoro | CC(=O)Nc1cnc(F)cn1 | CC(=O)Nc1c[nH+]c(F)cn1 | 863 |
| methylsulfonyl | CC(=O)Nc1cnc(S(C)(=O)=O)cn1 | CC(=O)Nc1c[nH+]c(S(C)(=O)=O)cn1 | 886 |
| bromo | CC(=O)Nc1cnc(Br)cn1 | CC(=O)Nc1c[nH+]c(Br)cn1 | 888 |
| mercapto | CC(=O)Nc1cnc(S)cn1 | CC(=O)Nc1c[nH+]c(S)cn1 | 902 |
| carbamoyl | CC(=O)Nc1cnc(C(N)=O)cn1 | CC(=O)Nc1c[nH+]c(C(N)=O)cn1 | 905 |
| methoxy | COc1cnc(NC(C)=O)cn1 | COc1cnc(NC(C)=O)c[nH+]1 | 909 |
| acetyl | CC(=O)Nc1cnc(C(C)=O)cn1 | CC(=O)Nc1c[nH+]c(C(C)=O)cn1 | 914 |
| methylthio | CSc1cnc(NC(C)=O)cn1 | CSc1cnc(NC(C)=O)c[nH+]1 | 916 |
| acetoxy | CC(=O)Nc1cnc(OC(C)=O)cn1 | CC(=O)Nc1c[nH+]c(OC(C)=O)cn1 | 921 |
| vinyl | C=Cc1cnc(NC(C)=O)cn1 | C=Cc1cnc(NC(C)=O)c[nH+]1 | 922 |
| amino | CC(=O)Nc1cnc(N)cn1 | CC(=O)Nc1c[nH+]c(N)cn1 | 924 |
| methoxycarbonyl | COC(=O)c1cnc(NC(C)=O)cn1 | COC(=O)c1cnc(NC(C)=O)c[nH+]1 | 926 |
| ethyl | CCc1cnc(NC(C)=O)cn1 | CCc1cnc(NC(C)=O)c[nH+]1 | 929 |
| cyclopropyl | CC(=O)Nc1cnc(C2CC2)cn1 | CC(=O)Nc1c[nH+]c(C2CC2)cn1 | 929 |
| isopropyl | CC(=O)Nc1cnc(C(C)C)cn1 | CC(=O)Nc1c[nH+]c(C(C)C)cn1 | 933 |
| hydroxymethyl | CC(=O)Nc1cnc(CO)cn1 | CC(=O)Nc1c[nH+]c(CO)cn1 | 935 |
| phenyl | CC(=O)Nc1cnc(-c2ccccc2)cn1 | CC(=O)Nc1c[nH+]c(-c2ccccc2)cn1 | 936 |
| tert-butyl | CC(=O)Nc1cnc(C(C)(C)C)cn1 | CC(=O)Nc1c[nH+]c(C(C)(C)C)cn1 | 939 |
| benzyl | CC(=O)Nc1cnc(Cc2ccccc2)cn1 | CC(=O)Nc1c[nH+]c(Cc2ccccc2)cn1 | 949 |
| dimethylamino | CC(=O)Nc1cnc(N(C)C)cn1 | CC(=O)Nc1c[nH+]c(N(C)C)cn1 | 950 |
| aminomethyl | CC(=O)Nc1cnc(CN)cn1 | CC(=O)Nc1c[nH+]c(CN)cn1 | 958 |